Electron affinities of radicals, calculated (gas phase, 298.15 K, from a machine-learned potential, ±0.5 kcal/mol)

| radical | anion | electron affinity (kcal/mol) |
| --- | --- | --- |
| CSC1=CCC[C]1C#N | CSC1=CCC[C-]1C#N | 36.1 |
| [CH2]S(=O)C1=CCCC1 | [CH2-]S(=O)C1=CCCC1 | 42.7 |
| [CH2]S(=O)C1=CCCC1C1CO1 | [CH2-]S(=O)C1=CCCC1C1CO1 | 45.5 |
| CSC1=CCCC1C[O] | CSC1=CCCC1C[O-] | 49.4 |